**Conformers (computed, isolated molecules, atoms numbered as in the SMILES, hydrogens last, ±0.004 eV)**

O=C(O)C[C@@H]1C=CCC[C@H]1OC(F)(F)F

| conformer | shape | relative energy (eV) |
| --- | --- | --- |
| 1 | O1-C2-O3-H16 -1°; O1-C2-C4-C5 -10°; C2-C4-C5-C6 -69°; C9-C10-O11-C12 -102°; C10-O11-C12-F13 -64° | 0.000 |
| 2 | O1-C2-O3-H16 1°; O1-C2-C4-C5 10°; C2-C4-C5-C6 60°; C9-C10-O11-C12 -106°; C10-O11-C12-F13 177° | 0.017 |
| 3 | O1-C2-O3-H16 0°; O1-C2-C4-C5 118°; C2-C4-C5-C6 -62°; C9-C10-O11-C12 -104°; C10-O11-C12-F13 176° | 0.040 |
| 4 | O1-C2-O3-H16 0°; O1-C2-C4-C5 48°; C2-C4-C5-C6 -156°; C9-C10-O11-C12 -97°; C10-O11-C12-F13 -59° | 0.066 |
| 5 | O1-C2-O3-H16 -1°; O1-C2-C4-C5 -13°; C2-C4-C5-C6 -65°; C9-C10-O11-C12 -134°; C10-O11-C12-F13 -177° | 0.071 |

CC#CC[C@@H](C(=O)O)C(F)(F)F

| conformer | shape | relative energy (eV) |
| --- | --- | --- |
| 1 | C3-C4-C5-C6 67°; C4-C5-C6-O7 44°; C5-C6-O8-H19 -179°; C4-C5-C9-F10 -54° | 0.000 |
| 2 | C3-C4-C5-C6 -51°; C4-C5-C6-O7 120°; C5-C6-O8-H19 179°; C4-C5-C9-F10 -63° | 0.068 |
| 3 | C3-C4-C5-C6 -53°; C4-C5-C6-O7 118°; C5-C6-O8-H19 179°; C4-C5-C9-F10 57° | 0.069 |
| 4 | C3-C4-C5-C6 169°; C4-C5-C6-O7 37°; C5-C6-O8-H19 -179°; C4-C5-C9-F10 -52° | 0.072 |
| 5 | C3-C4-C5-C6 169°; C4-C5-C6-O7 -113°; C5-C6-O8-H19 -180°; C4-C5-C9-F10 76° | 0.083 |

C=COc1csc(N(C)[C@@H](NC)C(=O)OCOCC)n1

| conformer | shape | relative energy (eV) |
| --- | --- | --- |
| 1 | C1-C2-O3-C4 -179°; C2-O3-C4-C5 180°; S6-C7-N8-C9 10°; C7-N8-C10-N11 156°; N8-C10-N11-C12 -79° | 0.000 |
| 2 | C1-C2-O3-C4 177°; C2-O3-C4-C5 -179°; S6-C7-N8-C9 175°; C7-N8-C10-N11 -65°; N8-C10-N11-C12 -75° | 0.019 |
| 3 | C1-C2-O3-C4 176°; C2-O3-C4-C5 163°; S6-C7-N8-C9 13°; C7-N8-C10-N11 156°; N8-C10-N11-C12 -73° | 0.133 |
| 4 | C1-C2-O3-C4 -175°; C2-O3-C4-C5 -164°; S6-C7-N8-C9 177°; C7-N8-C10-N11 -57°; N8-C10-N11-C12 -70° | 0.192 |
| 5 | C1-C2-O3-C4 -177°; C2-O3-C4-C5 -161°; S6-C7-N8-C9 13°; C7-N8-C10-N11 157°; N8-C10-N11-C12 -59° | 0.274 |

O=C(CO)NCc1ccncc1

| conformer | shape | relative energy (eV) |
| --- | --- | --- |
| 1 | O1-C2-C3-O4 -1°; C2-C3-O4-H15 2°; O1-C2-N5-C6 3°; C2-N5-C6-C7 96°; N5-C6-C7-C8 -61°; hydrogen bond O4-H···O1 1.99 Å | 0.000 |
| 2 | O1-C2-C3-O4 -1°; C2-C3-O4-H15 1°; O1-C2-N5-C6 5°; C2-N5-C6-C7 89°; N5-C6-C7-C8 -75°; hydrogen bond O4-H···O1 1.99 Å | 0.003 |
| 3 | O1-C2-C3-O4 -178°; C2-C3-O4-H15 -171°; O1-C2-N5-C6 -1°; C2-N5-C6-C7 -92°; N5-C6-C7-C8 68° | 0.010 |
| 4 | O1-C2-C3-O4 -172°; C2-C3-O4-H15 94°; O1-C2-N5-C6 2°; C2-N5-C6-C7 92°; N5-C6-C7-C8 108° | 0.017 |
| 5 | O1-C2-C3-O4 0°; C2-C3-O4-H15 0°; O1-C2-N5-C6 -2°; C2-N5-C6-C7 174°; N5-C6-C7-C8 99°; hydrogen bond O4-H···O1 2.00 Å | 0.046 |

COC(=O)CC(=O)C(=O)CF

| conformer | shape | relative energy (eV) |
| --- | --- | --- |
| 1 | C1-O2-C3-O4 0°; O2-C3-C5-C6 171°; C3-C5-C6-O7 118°; C5-C6-C8-O9 -23°; C6-C8-C10-F11 178° | 0.000 |
| 2 | C1-O2-C3-O4 -2°; O2-C3-C5-C6 -22°; C3-C5-C6-O7 121°; C5-C6-C8-O9 -7°; C6-C8-C10-F11 -180° | 0.036 |
| 3 | C1-O2-C3-O4 -2°; O2-C3-C5-C6 -15°; C3-C5-C6-O7 117°; C5-C6-C8-O9 -11°; C6-C8-C10-F11 -179° | 0.037 |
| 4 | C1-O2-C3-O4 -3°; O2-C3-C5-C6 -81°; C3-C5-C6-O7 -1°; C5-C6-C8-O9 -1°; C6-C8-C10-F11 180° | 0.061 |

Cc1ccc(N(C(=O)O)c2ccc(Cl)cc2)cc1

| conformer | shape | relative energy (eV) |
| --- | --- | --- |
| 1 | C4-C5-N6-C7 63°; C5-N6-C7-O8 -177°; N6-C7-O9-H24 179°; C5-N6-C10-C11 38° | 0.000 |
| 2 | C4-C5-N6-C7 44°; C5-N6-C7-O8 3°; N6-C7-O9-H24 179°; C5-N6-C10-C11 57° | 0.015 |
| 3 | C4-C5-N6-C7 63°; C5-N6-C7-O8 -173°; N6-C7-O9-H24 2°; C5-N6-C10-C11 -142° | 0.152 |
| 4 | C4-C5-N6-C7 -141°; C5-N6-C7-O8 7°; N6-C7-O9-H24 3°; C5-N6-C10-C11 60° | 0.198 |